Computed bond lengths and angles of CS(=O)(=O)[C@H]1C[C@H]1[C@@H]1CO1 (isolated molecules, atoms numbered as in the SMILES, hydrogens last)

bond	length (Å)
C1-S2	1.763
S2=O3	1.436
S2=O4	1.433
S2-C5	1.757
C5-C6	1.503
C6-C7	1.498
C7-C8	1.485
C8-C9	1.461
C9-O10	1.431
C7-C5	1.513
O10-C8	1.438

angle	value (degrees)
C1-S2-O3	108.1
C1-S2-O4	108.3
C1-S2-C5	103.8
O3-S2-O4	119.9
O3-S2-C5	108.3
O4-S2-C5	107.3
S2-C5-C6	117.7
S2-C5-C7	122.5
C6-C5-C7	59.6
C5-C6-C7	60.5
C6-C7-C8	120.1
C6-C7-C5	59.9
C8-C7-C5	121.9
C7-C8-C9	120.4